Electron affinities of radicals, computed (isolated molecules, 298.15 K, ±0.6 kcal/mol)

radical: anion, electron affinity (kcal/mol)
- [CH2]C(=O)OC(CF)CCl: [CH2-]C(=O)OC(CF)CCl, 50.8
- [CH2]S(=O)(=O)c1ccnc(-c2ccccc2)c1: [CH2-]S(=O)(=O)c1ccnc(-c2ccccc2)c1, 62.9